Isomers, computed (gas phase, 298.15 K, ±0.2 kcal/mol):

**C12H12F2O**

isomer: ΔH relative to the lowest isomer listed (kcal/mol)
O=C1[C@@H](CF)CC[C@H]1c1ccc(F)cc1: 0.0
O=C1[C@@H](CF)CC[C@@H]1c1ccc(F)cc1: 0.0

**C8H15NOS**

C[S@@](=O)/C=C/C=N/C(C)(C)C: 0.0
C[S@@](=O)/C=C\C=N\C(C)(C)C: 2.1
C[S@@](=O)/C=C/C=N\C(C)(C)C: 5.4
C[S@@](=O)/C=C\C=N/C(C)(C)C: 9.5

**C6H12FNO**

CN(C)[C@@H]1C[C@H](F)CO1: 0.0
CN(C)[C@@H]1C[C@@H](F)CO1: 0.2